Conformers of c1snc2c1[C@H](NC[C@]13CCCC[C@@H]1SCC3)CC2, calculated (isolated molecules, atoms numbered as in the SMILES, hydrogens last, ±0.004 eV)

conformer	shape	relative energy (eV)
1	C5-C6-N7-C8 -177°; C6-N7-C8-C9 -170°; N7-C8-C9-C10 -62°; C8 on C9 axial; C17 on C9 equatorial; S15 on C14 equatorial	0.000
2	C5-C6-N7-C8 -179°; C6-N7-C8-C9 -177°; N7-C8-C9-C10 -68°; C8 on C9 axial; C17 on C9 equatorial; S15 on C14 equatorial	0.003
3	C5-C6-N7-C8 67°; C6-N7-C8-C9 176°; N7-C8-C9-C10 -68°; C8 on C9 axial; C17 on C9 equatorial; S15 on C14 equatorial	0.004
4	C5-C6-N7-C8 -49°; C6-N7-C8-C9 171°; N7-C8-C9-C10 -74°; C8 on C9 axial; C17 on C9 equatorial; S15 on C14 equatorial	0.052
5	C5-C6-N7-C8 175°; C6-N7-C8-C9 177°; N7-C8-C9-C10 -60°; C8 on C9 axial; C17 on C9 equatorial; S15 on C14 equatorial	0.064